## Electron affinities of radicals, computed (gas phase, 298.15 K, ±2 kJ/mol)

radical: anion | electron affinity (kJ/mol)
CC1=C[N]c2cc(-c3ccccc3)ccc21: Cc1c[n-]c2cc(-c3ccccc3)ccc12 | 235
CC1=C[N]c2cc(C(=O)O)ccc21: Cc1c[n-]c2cc(C(=O)O)ccc12 | 265
Cc1c[nH]c2cc(C([O])=O)ccc12: Cc1c[nH]c2cc(C(=O)[O-])ccc12 | 334
CC1=C[N]c2cc(C(C)(C)C)ccc21: Cc1c[n-]c2cc(C(C)(C)C)ccc12 | 220